## Geometry (calculated, gas phase, Å, at the energy minimum)

### CC(=O)CCC(=O)O[C@@H](C)CS(C)(=O)=O, C9H16O5S

31
CC(=O)CCC(=O)O[C@@H](C)CS(C)(=O)=O C9H16O5S
C 0.239 -1.837 -2.465
C -1.020 1.190 -0.472
H -2.150 -1.649 3.494
H 0.694 0.943 -2.176
O -0.182 0.709 2.806
H -3.061 0.447 2.161
C 1.226 1.044 -1.232
H 1.043 -1.846 -3.196
H 2.745 -0.462 -1.532
S 0.929 -1.741 -0.846
C 1.916 -0.259 -0.855
H -1.382 2.262 1.335
H -0.449 -1.009 -2.609
O -0.151 -1.572 0.087
H 2.734 2.294 -0.347
H 2.982 1.963 -2.070
H 2.303 -0.202 0.165
H -0.432 -1.528 3.961
O 0.284 1.394 -0.212
H -0.901 -2.183 2.373
C -1.057 -0.079 2.524
C -1.139 -1.447 3.141
H -0.294 -2.786 -2.486
O -1.439 0.788 -1.530
C -2.168 0.275 1.554
H -2.382 -0.588 0.923
H -2.812 1.921 0.324
H 1.731 3.103 -1.556
C 2.234 2.172 -1.306
O 1.839 -2.835 -0.674
C -1.880 1.520 0.716

Rotational constants (GHz): 0.659, 0.467, 0.370

### CC(=O)CCC(=O)O[C@@H](C)C[N+](=O)[O-], C8H13NO5

27
CC(=O)CCC(=O)O[C@@H](C)C[N+](=O)[O-] C8H13NO5
C -0.105 -1.753 0.977
N 2.165 -0.872 0.519
H 0.635 3.637 -1.805
H -2.993 0.371 -1.047
H 1.510 -1.473 2.389
H -1.547 2.170 -2.012
O -2.143 -0.194 1.730
O -0.054 2.063 0.711
H -0.684 0.651 -1.904
H -2.761 1.669 0.122
C 1.076 -0.966 1.535
H -0.756 -1.973 1.821
H 1.448 2.091 -2.028
C -0.044 2.095 -0.502
C -1.145 1.439 -1.306
H 0.869 -3.663 0.900
O 3.144 -1.587 0.675
H 1.837 3.093 -0.610
H 0.777 0.051 1.777
O 1.994 -0.119 -0.429
C 0.286 -3.017 0.247
H -0.609 -3.548 -0.068
C -2.254 0.881 -0.427
O -0.820 -0.923 0.055
C -1.756 -0.105 0.597
H 0.882 -2.789 -0.636
C 1.047 2.773 -1.281

Rotational constants (GHz): 0.882, 0.627, 0.439

### CC(=O)CC[C@@H](C)OC(=O)CC#N, C9H13NO3

26
CC(=O)CC[C@@H](C)OC(=O)CC#N C9H13NO3
N 3.287 0.395 -0.174
C -1.312 1.124 -0.408
H -2.819 -0.006 0.569
C -0.929 -0.766 1.270
C 2.592 0.235 -1.082
C 1.720 0.014 -2.232
H -1.499 -1.474 1.879
C 1.356 -1.803 1.776
H 2.001 -2.607 1.435
H -0.966 3.189 0.061
H -0.579 -0.003 1.968
C -1.316 2.287 0.557
H 1.952 -0.893 1.869
O -0.583 0.153 -2.823
H 2.082 0.584 -3.086
C 0.264 0.371 -2.001
O 0.067 0.950 -0.815
H 1.741 -1.041 -2.498
C -1.818 -0.189 0.176
C 0.271 -1.546 0.769
H -1.893 1.365 -1.297
H 0.938 -2.032 2.756
H -0.667 2.098 1.410
O 0.349 -1.947 -0.373
H -1.910 -0.920 -0.627
H -2.328 2.461 0.920

Rotational constants (GHz): 0.868, 0.803, 0.592

### CC(=O)CC[C@@H](C)OC(=O)CC(=O)O, C9H14O5

28
CC(=O)CC[C@@H](C)OC(=O)CC(=O)O C9H14O5
H -1.728 -0.801 -2.139
H -0.569 0.518 -2.311
C 2.477 0.482 1.144
O 0.511 -0.849 1.471
C -0.975 -0.216 -1.611
H -0.217 -1.872 -0.466
H 2.907 3.616 1.452
C 0.730 -1.888 -2.403
O 3.202 2.696 1.457
H 2.757 0.196 2.155
H 1.537 -2.549 -2.092
O -2.700 -1.555 0.133
H -2.367 1.214 -0.806
H -0.039 -2.485 -2.890
H -3.102 1.093 1.795
C -2.686 0.087 1.859
O 1.047 2.414 0.910
H 1.123 -1.173 -3.125
H 3.329 0.327 0.485
H -1.752 0.152 2.419
H -3.375 -0.578 2.369
C -1.626 0.497 -0.438
O 1.232 -0.406 -0.624
C 2.130 1.948 1.144
C 1.291 -0.340 0.705
C 0.138 -1.168 -1.215
C -2.370 -0.443 0.489
H -0.907 1.085 0.133

Rotational constants (GHz): 0.927, 0.470, 0.376